**Proton affinity by substituent (computed, gas phase, 298.15 K, ±1.9 kJ/mol)**

substituent,molecule,product,proton affinity (kJ/mol)
ethyl,CCc1cc(Cl)n[nH]1,CCc1cc(Cl)[nH+][nH]1,896.4
ethynyl,C#Cc1cc(Cl)n[nH]1,C#Cc1cc(Cl)[nH+][nH]1,867.1
carboxy,O=C(O)c1cc(Cl)n[nH]1,O=C(O)c1cc(Cl)[nH+][nH]1,850.9
H,Clc1cc[nH]n1,Clc1cc[nH][nH+]1,870.2
mercapto,Sc1cc(Cl)n[nH]1,Sc1cc(Cl)[nH+][nH]1,870.6
methylsulfonyl,CS(=O)(=O)c1cc(Cl)n[nH]1,CS(=O)(=O)c1cc(Cl)[nH+][nH]1,841.7
methyl,Cc1cc(Cl)n[nH]1,Cc1cc(Cl)[nH+][nH]1,891.3
acetoxy,CC(=O)Oc1cc(Cl)n[nH]1,CC(=O)Oc1cc(Cl)[nH+][nH]1,896.4
vinyl,C=Cc1cc(Cl)n[nH]1,C=Cc1cc(Cl)[nH+][nH]1,888.3
hydroxy,Oc1cc(Cl)n[nH]1,Oc1cc(Cl)[nH+][nH]1,886.1
nitro,O=[N+]([O-])c1cc(Cl)n[nH]1,O=[N+]([O-])c1cc(Cl)[nH+][nH]1,808.9
phenyl,Clc1cc(-c2ccccc2)[nH]n1,Clc1cc(-c2ccccc2)[nH][nH+]1,899.2
carbamoyl,NC(=O)c1cc(Cl)n[nH]1,NC(=O)c1cc(Cl)[nH+][nH]1,865.5
dimethylamino,CN(C)c1cc(Cl)n[nH]1,CN(C)c1cc(Cl)[nH+][nH]1,936.1
methylthio,CSc1cc(Cl)n[nH]1,CSc1cc(Cl)[nH+][nH]1,893.2
amino,Nc1cc(Cl)n[nH]1,Nc1cc(Cl)[nH+][nH]1,911.8
benzyl,Clc1cc(Cc2ccccc2)[nH]n1,Clc1cc(Cc2ccccc2)[nH][nH+]1,911.2
bromo,Clc1cc(Br)[nH]n1,Clc1cc(Br)[nH][nH+]1,858.9
acetyl,CC(=O)c1cc(Cl)n[nH]1,CC(=O)c1cc(Cl)[nH+][nH]1,860.1
formyl,O=Cc1cc(Cl)n[nH]1,O=Cc1cc(Cl)[nH+][nH]1,843.8